**Calculated conformers (gas phase, atoms numbered as in the SMILES, hydrogens last, from a machine-learned potential, ±0.004 eV)**

**C[C@H](CC(F)(F)F)OC(=O)CCC(=O)O**

conformer: shape, energy above the lowest (eV)
- 1: C1-C2-C3-C4 169°; C2-C3-C4-F5 -57°; C1-C2-O8-C9 -85°; C2-O8-C9-O10 0°; O8-C9-C11-C12 -163°, 0.000
- 2: C1-C2-C3-C4 169°; C2-C3-C4-F5 65°; C1-C2-O8-C9 -83°; C2-O8-C9-O10 2°; O8-C9-C11-C12 171°, 0.035
- 3: C1-C2-C3-C4 67°; C2-C3-C4-F5 50°; C1-C2-O8-C9 -116°; C2-O8-C9-O10 4°; O8-C9-C11-C12 148°, 0.051
- 4: C1-C2-C3-C4 68°; C2-C3-C4-F5 51°; C1-C2-O8-C9 -81°; C2-O8-C9-O10 -1°; O8-C9-C11-C12 179°, 0.077
- 5: C1-C2-C3-C4 168°; C2-C3-C4-F5 -176°; C1-C2-O8-C9 -84°; C2-O8-C9-O10 1°; O8-C9-C11-C12 -172°, 0.081

**C[C@H](CC(F)(F)F)OC(=O)CCCO**

- 1: C1-C2-C3-C4 167°; C2-C3-C4-F5 -56°; C1-C2-O8-C9 -85°; C2-O8-C9-O10 1°; O8-C9-C11-C12 -170°, 0.000
- 2: C1-C2-C3-C4 65°; C2-C3-C4-F5 -72°; C1-C2-O8-C9 -156°; C2-O8-C9-O10 -1°; O8-C9-C11-C12 -168°, 0.010
- 3: C1-C2-C3-C4 67°; C2-C3-C4-F5 170°; C1-C2-O8-C9 -82°; C2-O8-C9-O10 -1°; O8-C9-C11-C12 -169°, 0.019
- 4: C1-C2-C3-C4 168°; C2-C3-C4-F5 -175°; C1-C2-O8-C9 -85°; C2-O8-C9-O10 1°; O8-C9-C11-C12 171°, 0.028
- 5: C1-C2-C3-C4 66°; C2-C3-C4-F5 50°; C1-C2-O8-C9 -155°; C2-O8-C9-O10 -1°; O8-C9-C11-C12 -172°, 0.034

**C[C@H](CC(F)(F)F)OC(=O)C[S@](C)=O**

- 1: C1-C2-C3-C4 69°; C2-C3-C4-F5 51°; C1-C2-O8-C9 -157°; C2-O8-C9-O10 6°; O8-C9-C11-S12 98°, 0.000
- 2: C1-C2-C3-C4 67°; C2-C3-C4-F5 170°; C1-C2-O8-C9 -93°; C2-O8-C9-O10 8°; O8-C9-C11-S12 92°, 0.030
- 3: C1-C2-C3-C4 168°; C2-C3-C4-F5 64°; C1-C2-O8-C9 -85°; C2-O8-C9-O10 0°; O8-C9-C11-S12 -101°, 0.053
- 4: C1-C2-C3-C4 168°; C2-C3-C4-F5 -57°; C1-C2-O8-C9 -87°; C2-O8-C9-O10 2°; O8-C9-C11-S12 -150°, 0.069
- 5: C1-C2-C3-C4 151°; C2-C3-C4-F5 59°; C1-C2-O8-C9 -130°; C2-O8-C9-O10 4°; O8-C9-C11-S12 84°, 0.077

**C[C@H](CC(F)(F)F)OC(=O)Cc1ccc(F)cc1**

- 1: C1-C2-C3-C4 165°; C2-C3-C4-F5 61°; C1-C2-O8-C9 -83°; C2-O8-C9-O10 -3°; O8-C9-C11-C12 -83°, 0.000
- 2: C1-C2-C3-C4 171°; C2-C3-C4-F5 -173°; C1-C2-O8-C9 -81°; C2-O8-C9-O10 -2°; O8-C9-C11-C12 -77°, 0.000
- 3: C1-C2-C3-C4 172°; C2-C3-C4-F5 -53°; C1-C2-O8-C9 -82°; C2-O8-C9-O10 -2°; O8-C9-C11-C12 -78°, 0.001
- 4: C1-C2-C3-C4 69°; C2-C3-C4-F5 52°; C1-C2-O8-C9 -80°; C2-O8-C9-O10 -5°; O8-C9-C11-C12 -85°, 0.021
- 5: C1-C2-C3-C4 65°; C2-C3-C4-F5 49°; C1-C2-O8-C9 -154°; C2-O8-C9-O10 -5°; O8-C9-C11-C12 -77°, 0.022

**C[C@H](CC(F)(F)F)OC(=O)Cc1ccccc1**

- 1: C1-C2-C3-C4 169°; C2-C3-C4-F5 -56°; C1-C2-O8-C9 -81°; C2-O8-C9-O10 -3°; O8-C9-C11-C12 -77°, 0.000
- 2: C1-C2-C3-C4 169°; C2-C3-C4-F5 -174°; C1-C2-O8-C9 -83°; C2-O8-C9-O10 -1°; O8-C9-C11-C12 -83°, 0.000
- 3: C1-C2-C3-C4 171°; C2-C3-C4-F5 67°; C1-C2-O8-C9 -81°; C2-O8-C9-O10 -1°; O8-C9-C11-C12 -74°, 0.001
- 4: C1-C2-C3-C4 165°; C2-C3-C4-F5 -61°; C1-C2-O8-C9 -86°; C2-O8-C9-O10 3°; O8-C9-C11-C12 81°, 0.009
- 5: C1-C2-C3-C4 169°; C2-C3-C4-F5 66°; C1-C2-O8-C9 -81°; C2-O8-C9-O10 3°; O8-C9-C11-C12 95°, 0.011

**C[C@H](CC(F)F)OC(=O)CB(O)O**

- 1: C1-C2-C3-C4 178°; C2-C3-C4-F5 -63°; C1-C2-O7-C8 -81°; C2-O7-C8-O9 0°; O7-C8-C10-B11 -148°; hydrogen bond O13-H···O9 1.93 Å, 0.000
- 2: C1-C2-C3-C4 78°; C2-C3-C4-F5 176°; C1-C2-O7-C8 -83°; C2-O7-C8-O9 -2°; O7-C8-C10-B11 -145°; hydrogen bond O13-H···O9 1.94 Å, 0.082
- 3: C1-C2-C3-C4 179°; C2-C3-C4-F5 -63°; C1-C2-O7-C8 -80°; C2-O7-C8-O9 -4°; O7-C8-C10-B11 -84°, 0.189